Calculated positions (Å), relaxed molecules. Atoms in the order of the SMILES, hydrogens last

## O=C(Cc1ccc([N+](=O)[O-])cc1)NC[N+](=O)[O-]

Double bonds: O1=C2, N8=O9, N15=O16
Aromatic bonds: C4:C5, C4:C12, C5:C6, C6:C7, C7:C11, C11:C12

Angles: O1–C2–C3 122°, O1–C2–N13 122°, C3–C2–N13 116°, C2–C3–C4 116°, C3–C4–C5 120°, C3–C4–C12 121°, C5–C4–C12 119°, C4–C5–C6 121°, C5–C6–C7 118°, C6–C7–N8 119°, C6–C7–C11 122°, N8–C7–C11 119°, C7–N8–O9 118°, C7–N8–O10 117°, O9–N8–O10 125°, C7–C11–C12 118°, C4–C12–C11 121°, C2–N13–C14 118°, N13–C14–N15 112°, C14–N15–O16 118°, C14–N15–O17 115°, O16–N15–O17 126°

Positions:
O1 -2.898 0.922 -1.711
C2 -1.767 0.810 -1.295
C3 -1.240 1.658 -0.149
C4 -0.075 1.080 0.605
C5 -0.234 -0.107 1.328
C6 0.830 -0.663 2.023
C7 2.056 -0.013 1.984
N8 3.189 -0.594 2.717
O9 2.991 -1.628 3.336
O10 4.259 -0.005 2.660
C11 2.250 1.162 1.278
C12 1.173 1.701 0.586
N13 -0.865 -0.057 -1.872
C14 -1.348 -1.019 -2.780
N15 -2.045 -2.183 -2.075
O16 -1.998 -2.236 -0.860
O17 -2.584 -2.986 -2.813
H18 -0.975 2.628 -0.572
H19 -2.091 1.818 0.512
H20 -1.193 -0.607 1.336
H21 0.726 -1.577 2.585
H22 3.221 1.632 1.279
H23 1.304 2.619 0.029
H24 -0.033 -0.273 -1.352
H25 -2.106 -0.601 -3.432
H26 -0.549 -1.481 -3.351

## C[S@](=O)[C@@H](CN)CC(N)=O

Double bonds: S2=O3, C8=O10

Angles: C1–S2–O3 107°, C1–S2–C4 101°, O3–S2–C4 105°, S2–C4–C5 113°, S2–C4–C7 111°, C5–C4–C7 114°, C4–C5–N6 110°, C4–C7–C8 114°, C7–C8–N9 115°, C7–C8–O10 122°, N9–C8–O10 124°

Positions:
C1 1.608 1.196 0.079
S2 0.155 1.326 1.129
O3 0.462 0.575 2.388
C4 -1.029 0.258 0.201
C5 -0.959 0.449 -1.304
N6 -1.024 1.873 -1.627
C7 -0.940 -1.198 0.655
C8 0.356 -1.890 0.271
N9 1.258 -1.994 1.278
O10 0.544 -2.327 -0.853
H11 1.849 0.165 -0.158
H12 1.425 1.782 -0.817
H13 2.409 1.643 0.665
H14 -1.992 0.643 0.554
H15 -1.761 -0.146 -1.751
H16 -0.025 0.043 -1.688
H17 -1.925 2.256 -1.368
H18 -0.926 2.012 -2.624
H19 -1.745 -1.747 0.168
H20 -1.085 -1.240 1.731
H21 1.177 -1.335 2.041
H22 2.168 -2.344 1.032

## N=C(C=O)Cc1ccc(Cl)cc1

Double bonds: N1=C2, C3=O4
Aromatic bonds: C6:C7, C6:C12, C7:C8, C8:C9, C9:C11, C11:C12

Angles: N1–C2–C3 115°, N1–C2–C5 128°, C3–C2–C5 116°, C2–C3–O4 123°, C2–C5–C6 113°, C5–C6–C7 121°, C5–C6–C12 121°, C7–C6–C12 119°, C6–C7–C8 121°, C7–C8–C9 119°, C8–C9–Cl10 119°, C8–C9–C11 121°, Cl10–C9–C11 120°, C9–C11–C12 119°, C6–C12–C11 121°

Positions:
N1 0.962 -1.209 1.854
C2 -0.142 -0.608 2.057
C3 -0.698 -0.745 3.442
O4 -1.737 -0.232 3.783
C5 -0.953 0.214 1.084
C6 -0.334 0.299 -0.279
C7 0.573 1.313 -0.588
C8 1.180 1.376 -1.837
C9 0.877 0.408 -2.785
Cl10 1.619 0.484 -4.345
C11 -0.017 -0.616 -2.501
C12 -0.614 -0.663 -1.248
H13 1.278 -1.072 0.892
H14 -0.080 -1.353 4.119
H15 -1.953 -0.220 1.035
H16 -1.087 1.207 1.519
H17 0.803 2.067 0.152
H18 1.876 2.165 -2.076
H19 -0.241 -1.358 -3.253
H20 -1.314 -1.458 -1.024